**Conformers of C/C=C(/n1cnc(OCC)n1)S(=O)(=O)[C@]12CCC[C@@H]1CON2 (computed, isolated molecules, atoms numbered as in the SMILES, hydrogens last, machine-learned potential, ±0.4 kJ/mol)**

conformer: shape, energy above the lowest (kJ/mol)
1: C2-C3-N4-C5 -118°; N6-C7-O8-C9 -2°; C7-O8-C9-C10 -180°; C2-C3-S12-O13 12°; C3-S12-C15-C16 -110°; hydrogen bond N22-H···N11 2.22 Å, 0.00
2: C2-C3-N4-C5 -156°; N6-C7-O8-C9 -180°; C7-O8-C9-C10 -180°; C2-C3-S12-O13 -24°; C3-S12-C15-C16 -85°, 7.94
3: C2-C3-N4-C5 -130°; N6-C7-O8-C9 -6°; C7-O8-C9-C10 -78°; C2-C3-S12-O13 25°; C3-S12-C15-C16 19°; hydrogen bond N22-H···O13 2.19 Å, 8.56
4: C2-C3-N4-C5 -158°; N6-C7-O8-C9 -5°; C7-O8-C9-C10 -79°; C2-C3-S12-O13 -24°; C3-S12-C15-C16 -84°, 9.53
5: C2-C3-N4-C5 -178°; N6-C7-O8-C9 178°; C7-O8-C9-C10 -80°; C2-C3-S12-O13 -151°; C3-S12-C15-C16 -88°, 18.77